# Computed conformers (isolated molecules, atoms numbered as in the SMILES, hydrogens last, ±0.4 kJ/mol)

## OCc1cc(Br)nc(SC(F)(F)F)c1O

conformer,shape,energy above the lowest (kJ/mol)
1,H16-O1-C2-C3 -178°; O1-C2-C3-C4 2°; N7-C8-S9-C10 89°; C8-S9-C10-F11 178°; C8-C14-O15-H20 1°,0.0
2,H16-O1-C2-C3 -66°; O1-C2-C3-C4 -118°; N7-C8-S9-C10 91°; C8-S9-C10-F11 -62°; C8-C14-O15-H20 0°,0.2
3,H16-O1-C2-C3 -78°; O1-C2-C3-C4 -6°; N7-C8-S9-C10 89°; C8-S9-C10-F11 178°; C8-C14-O15-H20 1°,1.2

## C[C@H](CCN(C)C)C(N)=O

conformer,shape,energy above the lowest (kJ/mol)
1,C1-C2-C3-C4 -178°; C2-C3-C4-N5 -49°; C3-C4-N5-C6 -63°; C1-C2-C8-N9 -146°; C2-C8-N9-H25 -19°; hydrogen bond N9-H···N5 2.22 Å,0.0
2,C1-C2-C3-C4 137°; C2-C3-C4-N5 67°; C3-C4-N5-C6 -165°; C1-C2-C8-N9 -161°; C2-C8-N9-H25 -171°; hydrogen bond N9-H···N5 2.04 Å,7.7
3,C1-C2-C3-C4 -36°; C2-C3-C4-N5 -68°; C3-C4-N5-C6 165°; C1-C2-C8-N9 68°; C2-C8-N9-H25 177°; hydrogen bond N9-H···N5 1.96 Å,11.9
4,C1-C2-C3-C4 57°; C2-C3-C4-N5 52°; C3-C4-N5-C6 -172°; C1-C2-C8-N9 -111°; C2-C8-N9-H25 175°,13.9

## CC(C)(C)CCc1nncs1

conformer,shape,energy above the lowest (kJ/mol)
1,C1-C2-C5-C6 60°; C2-C5-C6-C7 179°; C5-C6-C7-N8 -107°,0.0
2,C1-C2-C5-C6 172°; C2-C5-C6-C7 70°; C5-C6-C7-N8 -121°,1.9
3,C1-C2-C5-C6 -66°; C2-C5-C6-C7 -82°; C5-C6-C7-N8 -37°,4.2